Effects of one substituent, calculated (isolated molecules, 298.15 K, ±2 kJ/mol):

Bond dissociation enthalpy

substituent: molecule, product, bond dissociation enthalpy (kJ/mol)
vinyl: C=CCC(O)CC=O, C=C[CH]C(O)CC=O + [H], 370
phenyl: O=CCC(O)Cc1ccccc1, O=CCC(O)[CH]c1ccccc1 + [H], 377
ethynyl: C#CCC(O)CC=O, C#C[CH]C(O)CC=O + [H], 379
formyl: O=CCC(O)CC=O, O=C[CH]C(O)CC=O + [H], 385
amino: NCC(O)CC=O, N[CH]C(O)CC=O + [H], 388
methylthio: CSCC(O)CC=O, CS[CH]C(O)CC=O + [H], 394
acetyl: CC(=O)CC(O)CC=O, CC(=O)[CH]C(O)CC=O + [H], 394
cyano: N#CCC(O)CC=O, N#C[CH]C(O)CC=O + [H], 396
dimethylamino: CN(C)CC(O)CC=O, CN(C)[CH]C(O)CC=O + [H], 396
acetamido: CC(=O)NCC(O)CC=O, CC(=O)N[CH]C(O)CC=O + [H], 396
hydroxy: O=CCC(O)CO, O=CCC(O)[CH]O + [H], 398
carboxy: O=CCC(O)CC(=O)O, O=CCC(O)[CH]C(=O)O + [H], 399
methoxycarbonyl: COC(=O)CC(O)CC=O, COC(=O)[CH]C(O)CC=O + [H], 400
mercapto: O=CCC(O)CS, O=CCC(O)[CH]S + [H], 402
methoxy: COCC(O)CC=O, CO[CH]C(O)CC=O + [H], 405
carbamoyl: NC(=O)CC(O)CC=O, NC(=O)[CH]C(O)CC=O + [H], 409
cyclopropyl: O=CCC(O)CC1CC1, O=CCC(O)[CH]C1CC1 + [H], 411
nitro: O=CCC(O)C[N+](=O)[O-], O=CCC(O)[CH][N+](=O)[O-] + [H], 411
chloro: O=CCC(O)CCl, O=CCC(O)[CH]Cl + [H], 415
tert-butyl: CC(C)(C)CC(O)CC=O, CC(C)(C)[CH]C(O)CC=O + [H], 416
acetoxy: CC(=O)OCC(O)CC=O, CC(=O)O[CH]C(O)CC=O + [H], 416
ethyl: CCCC(O)CC=O, CC[CH]C(O)CC=O + [H], 419
methyl: CCC(O)CC=O, C[CH]C(O)CC=O + [H], 419
bromo: O=CCC(O)CBr, O=CCC(O)[CH]Br + [H], 419
isopropyl: CC(C)CC(O)CC=O, CC(C)[CH]C(O)CC=O + [H], 420
hydroxymethyl: O=CCC(O)CCO, O=CCC(O)[CH]CO + [H], 421
benzyl: O=CCC(O)CCc1ccccc1, O=CCC(O)[CH]Cc1ccccc1 + [H], 421
aminomethyl: NCCC(O)CC=O, NC[CH]C(O)CC=O + [H], 422
fluoro: O=CCC(O)CF, O=CCC(O)[CH]F + [H], 423
methylsulfonyl: CS(=O)(=O)CC(O)CC=O, CS(=O)(=O)[CH]C(O)CC=O + [H], 429
trifluoromethyl: O=CCC(O)CC(F)(F)F, O=CCC(O)[CH]C(F)(F)F + [H], 430
H: CC(O)CC=O, [CH2]C(O)CC=O + [H], 430

Proton affinity

substituent: molecule, product, proton affinity (kJ/mol)
cyano: CN(C)c1ccnc(C#N)c1, CN(C)c1cc[nH+]c(C#N)c1, 953
nitro: CN(C)c1ccnc([N+](=O)[O-])c1, CN(C)c1cc[nH+]c([N+](=O)[O-])c1, 954
fluoro: CN(C)c1ccnc(F)c1, CN(C)c1cc[nH+]c(F)c1, 963
trifluoromethyl: CN(C)c1ccnc(C(F)(F)F)c1, CN(C)c1cc[nH+]c(C(F)(F)F)c1, 965
methylsulfonyl: CN(C)c1ccnc(S(C)(=O)=O)c1, CN(C)c1cc[nH+]c(S(C)(=O)=O)c1, 969
chloro: CN(C)c1ccnc(Cl)c1, CN(C)c1cc[nH+]c(Cl)c1, 977
bromo: CN(C)c1ccnc(Br)c1, CN(C)c1cc[nH+]c(Br)c1, 979
carboxy: CN(C)c1ccnc(C(=O)O)c1, CN(C)c1cc[nH+]c(C(=O)O)c1, 981
hydroxy: CN(C)c1ccnc(O)c1, CN(C)c1cc[nH+]c(O)c1, 982
carbamoyl: CN(C)c1ccnc(C(N)=O)c1, CN(C)c1cc[nH+]c(C(N)=O)c1, 984
formyl: CN(C)c1ccnc(C=O)c1, CN(C)c1cc[nH+]c(C=O)c1, 985
mercapto: CN(C)c1ccnc(S)c1, CN(C)c1cc[nH+]c(S)c1, 988
acetyl: CC(=O)c1cc(N(C)C)ccn1, CC(=O)c1cc(N(C)C)cc[nH+]1, 998
methoxy: COc1cc(N(C)C)ccn1, COc1cc(N(C)C)cc[nH+]1, 1000
methylthio: CSc1cc(N(C)C)ccn1, CSc1cc(N(C)C)cc[nH+]1, 1002
ethynyl: C#Cc1cc(N(C)C)ccn1, C#Cc1cc(N(C)C)cc[nH+]1, 1003
acetoxy: CC(=O)Oc1cc(N(C)C)ccn1, CC(=O)Oc1cc(N(C)C)cc[nH+]1, 1004
H: CN(C)c1ccncc1, CN(C)c1cc[nH+]cc1, 1006
amino: CN(C)c1ccnc(N)c1, CN(C)c1cc[nH+]c(N)c1, 1009
vinyl: C=Cc1cc(N(C)C)ccn1, C=Cc1cc(N(C)C)cc[nH+]1, 1011
methoxycarbonyl: COC(=O)c1cc(N(C)C)ccn1, COC(=O)c1cc(N(C)C)cc[nH+]1, 1013
hydroxymethyl: CN(C)c1ccnc(CO)c1, CN(C)c1cc[nH+]c(CO)c1, 1014
acetamido: CC(=O)Nc1cc(N(C)C)ccn1, CC(=O)Nc1cc(N(C)C)cc[nH+]1, 1014
cyclopropyl: CN(C)c1ccnc(C2CC2)c1, CN(C)c1cc[nH+]c(C2CC2)c1, 1015
methyl: Cc1cc(N(C)C)ccn1, Cc1cc(N(C)C)cc[nH+]1, 1018
ethyl: CCc1cc(N(C)C)ccn1, CCc1cc(N(C)C)cc[nH+]1, 1020
phenyl: CN(C)c1ccnc(-c2ccccc2)c1, CN(C)c1cc[nH+]c(-c2ccccc2)c1, 1020
isopropyl: CC(C)c1cc(N(C)C)ccn1, CC(C)c1cc(N(C)C)cc[nH+]1, 1021
tert-butyl: CN(C)c1ccnc(C(C)(C)C)c1, CN(C)c1cc[nH+]c(C(C)(C)C)c1, 1023
dimethylamino: CN(C)c1ccnc(N(C)C)c1, CN(C)c1cc[nH+]c(N(C)C)c1, 1028
benzyl: CN(C)c1ccnc(Cc2ccccc2)c1, CN(C)c1cc[nH+]c(Cc2ccccc2)c1, 1031
aminomethyl: CN(C)c1ccnc(CN)c1, CN(C)c1cc[nH+]c(CN)c1, 1038